A distorted molecule: calculated positions (bohr), displacements from the relaxed shape (bohr), forces (hartree/bohr, ±0.00018) and work on the way back, half of force times distance (hartree); atoms in the order of the SMILES, hydrogens last

CN(C)[C@H]1CC[C@@H](c2ccco2)C1

atom x y z dx dy dz Fx Fy Fz work
C1 -6.383 -2.377 -1.167 0.011 0.033 -0.044 -0.0197 -0.0186 0.0091 0.0006
N2 -4.277 -0.854 -1.898 0.020 -0.069 -0.066 0.0014 0.0412 0.0083 0.0017
C3 -5.288 1.733 -2.591 -0.018 0.047 -0.061 0.0251 -0.0223 0.0312 0.0017
C4 -2.511 -0.570 0.249 -0.015 0.021 0.008 0.0029 -0.0100 -0.0056 0.0001
C5 -1.301 -3.145 0.948 -0.027 0.015 0.052 0.0200 -0.0047 -0.0111 0.0006
C6 1.596 -2.646 1.491 0.063 -0.033 0.036 -0.0373 0.0271 -0.0098 0.0018
C7 1.701 0.301 1.528 -0.018 0.019 -0.062 -0.0003 -0.0100 0.0224 0.0008
C8 4.223 1.298 1.042 -0.066 0.011 -0.068 0.0420 -0.0044 0.0197 0.0021
C9 5.293 2.781 -0.722 -0.005 -0.029 -0.032 0.0118 0.0075 -0.0021 0.0001
C10 7.949 3.047 -0.152 0.010 0.015 -0.035 -0.0192 -0.0244 0.0268 0.0007
C11 8.326 1.626 1.987 0.000 -0.002 0.004 0.0214 0.0170 -0.0181 0.0001
O12 6.198 0.559 2.749 0.072 0.011 -0.016 -0.0454 -0.0081 -0.0029 0.0017
C13 -0.291 1.201 -0.315 -0.037 0.062 0.010 0.0056 -0.0331 -0.0065 0.0012
H14 -7.493 -1.635 0.491 -0.074 0.044 -0.045 0.0098 -0.0021 -0.0092 0.0002
H15 -7.722 -2.557 -2.741 -0.007 -0.013 -0.048 0.0043 0.0008 0.0028 0.0001
H16 -5.737 -4.297 -0.684 -0.019 0.004 0.000 -0.0035 0.0072 -0.0010 0.0000
H17 -6.179 2.676 -0.948 -0.005 0.018 -0.023 0.0023 -0.0037 -0.0044 0.0000
H18 -6.624 1.482 -4.026 0.047 0.019 -0.006 -0.0198 -0.0014 -0.0220 0.0004
H19 -3.728 2.859 -3.250 0.030 -0.018 -0.004 0.0026 0.0054 -0.0037 0.0000
H20 -3.448 0.133 1.958 0.019 -0.019 0.021 -0.0078 0.0037 -0.0007 0.0001
H21 -2.202 -4.062 2.548 0.013 -0.011 0.052 -0.0021 0.0016 0.0008 0.0000
H22 -1.460 -4.417 -0.690 0.005 0.000 0.032 -0.0014 0.0035 0.0056 -0.0001
H23 2.756 -3.232 -0.051 0.040 0.047 0.044 0.0071 -0.0102 -0.0104 0.0003
H24 2.209 -3.505 3.209 0.002 0.011 0.034 0.0066 -0.0031 0.0102 -0.0002
H25 1.115 0.900 3.420 0.000 0.005 -0.052 0.0006 0.0008 0.0018 0.0000
H26 4.314 3.660 -2.245 0.022 -0.013 -0.015 -0.0041 0.0032 -0.0070 0.0000
H27 9.327 4.083 -1.106 -0.018 -0.006 0.029 0.0161 0.0136 -0.0140 0.0004
H28 10.027 1.229 3.105 0.062 0.008 -0.003 -0.0127 0.0028 -0.0074 0.0004
H29 0.413 0.768 -2.206 -0.003 0.004 0.038 -0.0032 0.0038 -0.0043 0.0001
H30 -0.720 3.153 -0.144 -0.019 0.012 0.016 -0.0034 0.0171 0.0013 -0.0001

Sum of the work: 0.0147 hartree. Energy above the relaxed shape: 0.0149 hartree